Computed enthalpies of isomers of C15H22Br2N2O2S (gas phase, 298.15 K, ±0.3 kcal/mol)

isomer,enthalpy above the lowest of these (kcal/mol)
O=S(=O)(NC[C@@H]1CCCCC1(Br)Br)[C@@H]1CCCc2[nH]ccc21,0.5
O=S(=O)(NC[C@@H]1CCCCC1(Br)Br)[C@H]1CCCc2[nH]ccc21,0.0